Bonds broken and formed (computed, isolated molecules, 298.15 K, bond dissociation enthalpies in kJ/mol, from a machine-learned potential, ±2 kJ/mol):

C#Cc1cccc(S(=O)(=O)NCC)c1 + hydrogen, [H][H] -> ethane, CC + C#Cc1cccc(S(N)(=O)=O)c1
Broken: C-N in C#Cc1cccc(S(=O)(=O)NCC)c1 376, H-H in hydrogen, [H][H] 435
Formed: C-H in ethane, CC 423, N-H in C#Cc1cccc(S(N)(=O)=O)c1 444
ΔH = 811 - 867 = -56 kJ/mol

CS(=O)c1ccc(C(N)=O)o1 + water, O -> CS(=O)c1ccc(O)o1 + formamide, NC=O
Broken: C-C in CS(=O)c1ccc(C(N)=O)o1 457, O-H in water, O 496
Formed: C-O in CS(=O)c1ccc(O)o1 494, C-H in formamide, NC=O 393
ΔH = 953 - 887 = 66 kJ/mol